Proton affinities of O=C(CB(O)O)OC(=O)Cc1ccco1 (computed, gas phase, 298.15 K, machine-learned potential, ±3 kJ/mol)

ion formed                      atom  proton affinity (kJ/mol)
O=C(Cc1ccco1)OC(=[OH+])CB(O)O   O     853.2
O=C(CB(O)O)OC(=[OH+])Cc1ccco1   O     845.1
O=C(CB(O)[OH2+])OC(=O)Cc1ccco1  O     785.5